Bond dissociation enthalpies, calculated (gas phase, 298.15 K, ±2 kJ/mol):

**NC(=O)c1cc(C2CC2)ccn1**

bond: radicals formed | bond dissociation enthalpy (kJ/mol)
C-N: [NH2] + O=[C]c1cc(C2CC2)ccn1 | 440
C-C: N[C]=O + [c]1cc(C2CC2)ccn1 | 421
C-C: NC(=O)c1c[c]ccn1 + [CH]1CC1 | 477
N-H: [NH]C(=O)c1cc(C2CC2)ccn1 + [H] | 486
C-H: NC(=O)c1[c]c(C2CC2)ccn1 + [H] | 481
C-H: NC(=O)c1cc([C]2CC2)ccn1 + [H] | 415
C-H: NC(=O)c1cc(C2[CH]C2)ccn1 + [H] | 454
C-H: NC(=O)c1cc(C2CC2)[c]cn1 + [H] | 475
C-H: NC(=O)c1cc(C2CC2)c[c]n1 + [H] | 452

**CC(C#N)OC(F)(F)F**

C-C: [CH3] + N#C[CH]OC(F)(F)F | 351
C-C: C[CH]OC(F)(F)F + [C]#N | 471
C-O: C[CH]C#N + [O]C(F)(F)F | 356
C-O: CC([O])C#N + F[C](F)F | 434
C-F: CC(C#N)O[C](F)F + [F] | 533
C-H: [CH2]C(C#N)OC(F)(F)F + [H] | 439
C-H: C[C](C#N)OC(F)(F)F + [H] | 379

**COC(=O)c1cccc(C(N)=O)c1**

C-O: [CH3] + NC(=O)c1cccc(C([O])=O)c1 | 370
C-O: C[O] + NC(=O)c1cccc([C]=O)c1 | 423
C-C: CO[C]=O + NC(=O)c1c[c]ccc1 | 453
C-C: COC(=O)c1c[c]ccc1 + N[C]=O | 422
C-N: COC(=O)c1cccc([C]=O)c1 + [NH2] | 413
C-H: [CH2]OC(=O)c1cccc(C(N)=O)c1 + [H] | 417
C-H: COC(=O)c1[c]ccc(C(N)=O)c1 + [H] | 477
C-H: COC(=O)c1c[c]cc(C(N)=O)c1 + [H] | 473
C-H: COC(=O)c1cc[c]c(C(N)=O)c1 + [H] | 467
N-H: COC(=O)c1cccc(C([NH])=O)c1 + [H] | 465
C-H: COC(=O)c1[c]c(C(N)=O)ccc1 + [H] | 468

**CP(C)C[Si](C)(C)C1OC1N**

C-P: [CH3] + C[P]C[Si](C)(C)C1OC1N | 305
C-P: C[P]C + [CH2][Si](C)(C)C1OC1N | 309
C-Si: [CH2]P(C)C + C[Si](C)C1OC1N | 369
C-Si: C[Si](CP(C)C)C1OC1N + [CH3] | 386
C-Si: C[Si](C)CP(C)C + NC1[CH]O1 | 383
C-N: CP(C)C[Si](C)(C)C1[CH]O1 + [NH2] | 408
C-H: [CH2]P(C)C[Si](C)(C)C1OC1N + [H] | 408
C-H: CP(C)[CH][Si](C)(C)C1OC1N + [H] | 389
C-H: [CH2][Si](C)(CP(C)C)C1OC1N + [H] | 423
C-H: CP(C)C[Si](C)(C)[C]1OC1N + [H] | 395
C-H: CP(C)C[Si](C)(C)C1O[C]1N + [H] | 422
N-H: CP(C)C[Si](C)(C)C1OC1[NH] + [H] | 419

**CC(=O)ONC(N)=S**

C-C: [CH3] + NC(=S)NO[C]=O | 399
C-O: C[C]=O + NC(=S)N[O] | 266
N-O: CC([O])=O + [NH]C(N)=S | 196
C-N: CC(=O)O[NH] + N[C]=S | 320
C-N: CC(=O)ON[C]=S + [NH2] | 396
C-H: [CH2]C(=O)ONC(N)=S + [H] | 413
N-H: CC(=O)O[N]C(N)=S + [H] | 369
N-H: CC(=O)ONC([NH])=S + [H] | 416

**NC(=O)C(O)C(=O)OCO**

C-N: [NH2] + O=[C]C(O)C(=O)OCO | 430
C-C: N[C]=O + O=C([CH]O)OCO | 300
C-O: NC(=O)[CH]C(=O)OCO + [OH] | 366
C-C: NC(=O)[CH]O + O=[C]OCO | 328
C-O: NC(=O)C(O)[C]=O + [O]CO | 414
C-O: NC(=O)C(O)C([O])=O + [CH2]O | 395
C-O: [CH2]OC(=O)C(O)C(N)=O + [OH] | 424
N-H: [NH]C(=O)C(O)C(=O)OCO + [H] | 490
C-H: NC(=O)[C](O)C(=O)OCO + [H] | 324
O-H: NC(=O)C([O])C(=O)OCO + [H] | 459
C-H: NC(=O)C(O)C(=O)O[CH]O + [H] | 412
O-H: NC(=O)C(O)C(=O)OC[O] + [H] | 448